Geometry, computed (gas phase, Å, at the energy minimum)

CC(=O)Cc1ccc(N)o1, C7H9NO2

Rotational constants (GHz): 2.737, 0.808, 0.736

19
C7H9NO2
C -0.298 1.366 -2.033
C 0.963 0.545 -2.052
O 1.447 0.122 -3.076
C 1.641 0.279 -0.711
C 0.697 0.015 0.399
C 0.393 0.637 1.561
C -0.659 -0.120 2.184
C -0.917 -1.147 1.335
N -1.858 -2.163 1.312
O -0.115 -1.091 0.246
H -0.587 1.612 -3.049
H -0.151 2.272 -1.445
H -1.093 0.799 -1.547
H 2.216 1.172 -0.456
H 2.344 -0.541 -0.858
H 0.867 1.526 1.939
H -1.144 0.073 3.124
H -2.250 -2.341 2.222
H -1.498 -3.013 0.905

CC(=O)Cc1ccc(Oc2ccccc2)o1, C13H12O3

Rotational constants (GHz): 0.903, 0.339, 0.268

28
C13H12O3
C 3.544 -1.237 2.074
C 2.137 -0.741 1.873
O 1.894 0.374 1.476
C 1.030 -1.740 2.200
C -0.310 -1.257 1.808
C -1.374 -0.772 2.491
C -2.326 -0.327 1.512
C -1.753 -0.589 0.316
O -2.193 -0.425 -0.940
C -1.531 0.509 -1.726
C -1.977 0.602 -3.038
C -1.386 1.521 -3.892
C -0.355 2.341 -3.438
C 0.078 2.230 -2.124
C -0.503 1.313 -1.252
O -0.535 -1.167 0.461
H 3.751 -2.035 1.360
H 3.662 -1.659 3.072
H 4.247 -0.424 1.925
H 1.269 -2.691 1.717
H 1.051 -1.925 3.276
H -1.464 -0.715 3.561
H -3.287 0.127 1.667
H -2.778 -0.044 -3.367
H -1.732 1.598 -4.913
H 0.104 3.055 -4.105
H 0.881 2.857 -1.762
H -0.144 1.223 -0.236